Vibrations (computed, isolated molecules, harmonic)

C/C(=C/P(C)C)B(O)O, C5H12BO2P

Frequencies (harmonic, cm-1): 35, 79, 101, 145, 172, 198, 206, 215, 256, 300, 303, 338, 341, 454, 498, 596, 667, 698, 698, 729, 739, 816, 824, 850, 900, 932, 971, 1023, 1035, 1059, 1100, 1146, 1279, 1317, 1331, 1394, 1411, 1436, 1466, 1467, 1476, 1481, 1483, 1490, 1636, 3027, 3029, 3036, 3057, 3105, 3116, 3116, 3120, 3134, 3135, 3630, 3855
Zero-point energy: 451.3 kJ/mol
Entropy at 298.15 K (vibrations below 60 cm^-1 counted as 60): 443.2 J/(mol K)
Rotational constants (GHz): 2.195, 0.772, 0.673

C/C(=C\P(C)C)B(O)O, C5H12BO2P

Frequencies (harmonic, cm-1): 38, 61, 100, 110, 160, 187, 201, 222, 239, 271, 283, 318, 423, 434, 509, 517, 577, 668, 683, 728, 734, 771, 831, 860, 899, 929, 970, 987, 1021, 1032, 1051, 1132, 1306, 1314, 1331, 1380, 1404, 1434, 1466, 1469, 1478, 1482, 1490, 1508, 1632, 3012, 3029, 3031, 3072, 3097, 3118, 3119, 3126, 3130, 3130, 3861, 3890
Zero-point energy: 450.1 kJ/mol
Entropy at 298.15 K (vibrations below 60 cm^-1 counted as 60): 451.8 J/(mol K)
Rotational constants (GHz): 2.468, 0.692, 0.588

CNc1cncc(/C=N/O)c1, C7H9N3O

Frequencies (harmonic, cm-1): 76, 106, 111, 144, 190, 242, 257, 310, 369, 391, 404, 456, 474, 489, 605, 610, 663, 720, 789, 881, 908, 934, 966, 990, 1007, 1033, 1096, 1152, 1161, 1194, 1222, 1281, 1284, 1331, 1356, 1432, 1462, 1463, 1494, 1505, 1530, 1544, 1619, 1647, 1679, 3004, 3087, 3126, 3142, 3143, 3174, 3218, 3623, 3844
Zero-point energy: 418.3 kJ/mol
Entropy at 298.15 K (vibrations below 60 cm^-1 counted as 60): 419.3 J/(mol K)
Rotational constants (GHz): 1.719, 0.698, 0.499

CP(C)c1ccc(-c2ccncc2)[nH]1, C11H13N2P

Frequencies (harmonic, cm-1): 18, 34, 82, 88, 120, 172, 200, 204, 233, 259, 283, 316, 367, 384, 453, 477, 524, 555, 648, 675, 683, 690, 694, 727, 748, 792, 831, 832, 870, 874, 891, 918, 945, 970, 976, 977, 1002, 1007, 1065, 1090, 1090, 1112, 1191, 1244, 1247, 1268, 1317, 1330, 1332, 1350, 1398, 1439, 1464, 1465, 1467, 1475, 1477, 1481, 1530, 1589, 1612, 1651, 3031, 3033, 3119, 3119, 3134, 3135, 3170, 3174, 3190, 3205, 3238, 3254, 3656
Zero-point energy: 572.2 kJ/mol
Entropy at 298.15 K (vibrations below 60 cm^-1 counted as 60): 485.6 J/(mol K)
Rotational constants (GHz): 1.926, 0.261, 0.245

C#CCNC(=O)Cc1ccc(F)cc1, C11H10FNO

Frequencies (harmonic, cm-1): 6, 25, 34, 44, 95, 147, 185, 251, 297, 309, 330, 363, 413, 420, 428, 489, 532, 561, 612, 638, 645, 647, 678, 734, 794, 835, 849, 874, 926, 940, 961, 980, 989, 1027, 1036, 1112, 1130, 1178, 1202, 1231, 1253, 1267, 1269, 1319, 1329, 1338, 1383, 1449, 1468, 1511, 1548, 1554, 1642, 1660, 1738, 2185, 3049, 3066, 3098, 3113, 3181, 3182, 3217, 3217, 3464, 3640
Zero-point energy: 485.0 kJ/mol
Entropy at 298.15 K (vibrations below 60 cm^-1 counted as 60): 484.2 J/(mol K)
Rotational constants (GHz): 0.960, 0.406, 0.319

N#CC[C@H](O)/C=C/c1cccs1, C9H9NOS

Frequencies (harmonic, cm-1): 24, 38, 89, 93, 103, 164, 258, 286, 296, 318, 371, 394, 423, 501, 521, 557, 592, 634, 704, 712, 766, 826, 860, 873, 899, 917, 953, 980, 1041, 1062, 1075, 1100, 1126, 1199, 1237, 1255, 1271, 1295, 1316, 1334, 1371, 1400, 1424, 1474, 1479, 1565, 1702, 2302, 3021, 3072, 3124, 3140, 3150, 3211, 3229, 3255, 3834
Zero-point energy: 420.0 kJ/mol
Entropy at 298.15 K (vibrations below 60 cm^-1 counted as 60): 457.2 J/(mol K)
Rotational constants (GHz): 1.530, 0.390, 0.354